Reaction enthalpies from bond strengths, calculated (gas phase, 298.15 K, bond dissociation enthalpies in kJ/mol, ±2 kJ/mol)

C=C(C=CF)C(C)(C)C + C -> C=C(C)C(C)(C)C + C=CF
Broken: C-C in C=C(C=CF)C(C)(C)C 471.9, C-H in C 438.0
Formed: C-C in C=C(C)C(C)(C)C 406.4, C-H in C=CF 482.2
ΔH = 909.9 - 888.6 = 21.3 kJ/mol